**Reaction enthalpies from bond strengths (computed, isolated molecules, 298.15 K, bond dissociation enthalpies in kJ/mol, ±1.8 kJ/mol)**

CSCC(=O)Cl + S (hydrogen sulfide) → O=C(Cl)CS + CS (methanethiol): ΔH 17.6 kJ/mol
  broken: C-S in CSCC(=O)Cl 281.7, S-H in S (hydrogen sulfide) 380.5
  formed: C-S in O=C(Cl)CS 284.3, S-H in CS (methanethiol) 360.3